Computed geometry (gas phase, Å, at the energy minimum):

CN(C)/C=N\CCl, C4H9ClN2

16
CN(C)/C=N\CCl
H -0.858 2.041 -0.043
H 2.095 -0.152 0.527
H -1.240 0.077 -1.456
H -0.088 3.194 1.065
C -0.286 2.145 0.877
C -1.130 -0.443 -0.502
H 1.897 -1.916 -0.478
Cl -1.425 1.671 2.214
H 0.325 -2.723 -0.457
C 0.857 -1.827 -0.775
C 1.088 0.246 0.438
H 0.811 -1.767 -1.865
H -1.643 0.104 0.281
N 0.936 1.423 0.931
H -1.605 -1.418 -0.593
N 0.264 -0.654 -0.162

Rotational constants (GHz): 4.241, 1.212, 1.049

CC[C@@]1(NC(C)=O)CCCCO1, C9H17NO2

29
CC[C@@]1(NC(C)=O)CCCCO1
C 1.083 3.057 0.825
C -0.463 -0.698 2.733
H -1.873 0.672 -1.346
H 0.191 -2.284 1.431
H 1.872 3.604 0.317
H 1.878 -0.832 -0.736
C 0.346 -1.211 1.552
C 0.351 -0.680 -2.275
C 0.845 -1.125 -0.907
H 1.200 3.219 1.896
H -0.752 1.375 0.518
H 0.779 -2.213 -0.833
C -1.124 -1.031 -2.413
H -1.537 -0.667 -3.355
C -1.897 -0.420 -1.263
O -1.387 -0.826 0.006
H -0.179 -1.226 3.642
H -0.286 0.364 2.905
C 1.262 1.583 0.542
O 2.364 1.063 0.539
H -1.250 -2.116 -2.392
H 0.940 -1.157 -3.059
H -2.937 -0.737 -1.260
C -0.013 -0.560 0.222
H 0.485 0.398 -2.383
H 1.411 -1.046 1.715
H -1.528 -0.847 2.570
N 0.108 0.904 0.296
H 0.113 3.437 0.514

Rotational constants (GHz): 1.221, 0.772, 0.635

C#CCC[C@@H](C)F, C6H9F

16
C#CCC[C@@H](C)F
H -0.910 -1.908 -0.448
F 0.282 -1.080 1.639
H 1.278 0.008 0.289
C -0.843 0.193 0.011
H 1.347 1.101 2.529
H -1.730 0.192 0.647
H -0.404 1.348 2.462
H 0.656 2.185 1.316
H -1.885 -0.917 -1.518
H -0.817 1.143 -0.525
C 0.155 -0.935 -1.964
C 1.064 -0.880 -2.754
H 1.860 -0.848 -3.456
C 0.501 1.256 1.863
C 0.378 0.105 0.898
C -0.934 -0.962 -0.988

Rotational constants (GHz): 4.679, 1.435, 1.396

C=CCC[C@@H](O)CO, C6H12O2

20
C=CCC[C@@H](O)CO
H 0.530 -2.042 -0.231
C 1.381 -0.293 -2.027
H 1.415 -0.851 0.717
O 1.275 0.648 -3.073
H 0.044 0.552 2.567
C 0.474 -1.037 0.194
C -0.698 -0.993 1.179
C -0.803 0.292 1.940
H -2.713 0.892 1.277
H -0.087 1.546 0.111
C -1.850 1.119 1.890
O 0.592 1.302 -0.524
H -0.579 -1.811 1.893
H 2.378 -0.266 -1.573
H -1.876 2.030 2.469
H 1.218 1.508 -2.648
H 1.227 -1.278 -2.464
H -0.647 -0.107 -1.394
C 0.352 -0.039 -0.946
H -1.632 -1.173 0.642

Rotational constants (GHz): 4.211, 1.047, 0.905